## Enthalpies of isomers (computed, gas phase, 298.15 K, ±0.2 kcal/mol)

### C5H8F3N

| isomer | ΔH relative to the lowest isomer listed (kcal/mol) |
| --- | --- |
| CC[C@@H]1N[C@H]1C(F)(F)F | 0.0 |
| CC[C@@H]1N[C@@H]1C(F)(F)F | 2.2 |

### C11H15NO2S

| isomer | ΔH relative to the lowest isomer listed (kcal/mol) |
| --- | --- |
| O=C(O)[C@@H]1C[C@@H]1C#CN1CCCSCC1 | 0.0 |
| O=C(O)[C@@H]1C[C@H]1C#CN1CCCSCC1 | 1.5 |

### C3H4BNO3

| isomer | ΔH relative to the lowest isomer listed (kcal/mol) |
| --- | --- |
| OB(O)c1cocn1 | 0.0 |
| N#C[C@@]1(B(O)O)CO1 | 29.2 |

### C10H10O

| isomer | ΔH relative to the lowest isomer listed (kcal/mol) |
| --- | --- |
| C#CC[C@@H]1CC[C@@H](C#C)C1=O | 0.0 |
| C#CC[C@@H]1CC[C@H](C#C)C1=O | 0.3 |

### C11H13NO4

| isomer | ΔH relative to the lowest isomer listed (kcal/mol) |
| --- | --- |
| COCC(=O)O/N=C/c1ccc(OC)cc1 | 0.0 |
| COCC(=O)O/N=C\c1ccc(OC)cc1 | 1.7 |

### C11H9NO2

| isomer | ΔH relative to the lowest isomer listed (kcal/mol) |
| --- | --- |
| N#C/C=C/c1cccc(CC(=O)O)c1 | 0.0 |
| N#C/C=C\c1cccc(CC(=O)O)c1 | 0.2 |